Computed conformers (isolated molecules, atoms numbered as in the SMILES, hydrogens last, from a machine-learned potential, ±0.4 kJ/mol)

**COCCC=C=O**

{"conformer": "1", "shape": "C1-O2-C3-C4 -170°; O2-C3-C4-C5 58°; C3-C4-C5-C6 -33°", "relative_energy_kj_per_mol": 0.0}
{"conformer": "2", "shape": "C1-O2-C3-C4 177°; O2-C3-C4-C5 -61°; C3-C4-C5-C6 -121°", "relative_energy_kj_per_mol": 0.2}
{"conformer": "3", "shape": "C1-O2-C3-C4 -179°; O2-C3-C4-C5 -176°; C3-C4-C5-C6 -112°", "relative_energy_kj_per_mol": 1.9}
{"conformer": "4", "shape": "C1-O2-C3-C4 -180°; O2-C3-C4-C5 -180°; C3-C4-C5-C6 -1°", "relative_energy_kj_per_mol": 5.2}

**COc1ccc(C(=C=O)CB(O)O)cc1**

{"conformer": "1", "shape": "C1-O2-C3-C4 0°; C5-C6-C7-C8 174°; C6-C7-C10-B11 -66°; C7-C10-B11-O12 -23°; C10-B11-O12-H23 5°", "relative_energy_kj_per_mol": 0.0}
{"conformer": "2", "shape": "C1-O2-C3-C4 1°; C5-C6-C7-C8 7°; C6-C7-C10-B11 65°; C7-C10-B11-O12 -162°; C10-B11-O12-H23 2°", "relative_energy_kj_per_mol": 11.8}
{"conformer": "3", "shape": "C1-O2-C3-C4 -179°; C5-C6-C7-C8 -170°; C6-C7-C10-B11 65°; C7-C10-B11-O12 -167°; C10-B11-O12-H23 1°", "relative_energy_kj_per_mol": 11.9}
{"conformer": "4", "shape": "C1-O2-C3-C4 -1°; C5-C6-C7-C8 172°; C6-C7-C10-B11 -61°; C7-C10-B11-O12 -44°; C10-B11-O12-H23 -180°", "relative_energy_kj_per_mol": 19.5}
{"conformer": "5", "shape": "C1-O2-C3-C4 0°; C5-C6-C7-C8 -10°; C6-C7-C10-B11 -60°; C7-C10-B11-O12 -44°; C10-B11-O12-H23 -180°", "relative_energy_kj_per_mol": 20.3}

**COc1ccc(C(=C=O)CC(C)(C)C)cc1**

{"conformer": "1", "shape": "C1-O2-C3-C4 1°; C5-C6-C7-C8 -29°; C6-C7-C10-C11 -83°; C7-C10-C11-C12 178°", "relative_energy_kj_per_mol": 0.0}
{"conformer": "2", "shape": "C1-O2-C3-C4 -180°; C5-C6-C7-C8 -25°; C6-C7-C10-C11 -85°; C7-C10-C11-C12 57°", "relative_energy_kj_per_mol": 0.0}
{"conformer": "3", "shape": "C1-O2-C3-C4 0°; C5-C6-C7-C8 -34°; C6-C7-C10-C11 -83°; C7-C10-C11-C12 -65°", "relative_energy_kj_per_mol": 0.1}

**COc1ccc(C(=C=O)CC2CCC2)cc1**

{"conformer": "1", "shape": "C1-O2-C3-C4 0°; C5-C6-C7-C8 179°; C6-C7-C10-C11 -177°; C7-C10-C11-C12 70°", "relative_energy_kj_per_mol": 0.0}
{"conformer": "2", "shape": "C1-O2-C3-C4 0°; C5-C6-C7-C8 173°; C6-C7-C10-C11 -73°; C7-C10-C11-C12 -71°", "relative_energy_kj_per_mol": 0.2}
{"conformer": "3", "shape": "C1-O2-C3-C4 180°; C5-C6-C7-C8 -165°; C6-C7-C10-C11 67°; C7-C10-C11-C12 67°", "relative_energy_kj_per_mol": 0.5}
{"conformer": "4", "shape": "C1-O2-C3-C4 1°; C5-C6-C7-C8 18°; C6-C7-C10-C11 66°; C7-C10-C11-C12 171°", "relative_energy_kj_per_mol": 0.5}
{"conformer": "5", "shape": "C1-O2-C3-C4 -179°; C5-C6-C7-C8 179°; C6-C7-C10-C11 -177°; C7-C10-C11-C12 70°", "relative_energy_kj_per_mol": 0.8}

**COc1ccc(C(=C=O)CCC#N)cc1**

{"conformer": "1", "shape": "C1-O2-C3-C4 -2°; C5-C6-C7-C8 158°; C6-C7-C10-C11 -65°; C7-C10-C11-C12 175°", "relative_energy_kj_per_mol": 0.0}
{"conformer": "2", "shape": "C1-O2-C3-C4 1°; C5-C6-C7-C8 -22°; C6-C7-C10-C11 -65°; C7-C10-C11-C12 176°", "relative_energy_kj_per_mol": 0.6}
{"conformer": "3", "shape": "C1-O2-C3-C4 -179°; C5-C6-C7-C8 157°; C6-C7-C10-C11 -64°; C7-C10-C11-C12 -65°", "relative_energy_kj_per_mol": 0.6}
{"conformer": "4", "shape": "C1-O2-C3-C4 0°; C5-C6-C7-C8 -162°; C6-C7-C10-C11 65°; C7-C10-C11-C12 65°", "relative_energy_kj_per_mol": 0.8}

**COc1ccc(C(=C=O)CCF)cc1**

{"conformer": "1", "shape": "C1-O2-C3-C4 0°; C5-C6-C7-C8 170°; C6-C7-C10-C11 -73°; C7-C10-C11-F12 174°", "relative_energy_kj_per_mol": 0.0}
{"conformer": "2", "shape": "C1-O2-C3-C4 0°; C5-C6-C7-C8 -13°; C6-C7-C10-C11 -71°; C7-C10-C11-F12 175°", "relative_energy_kj_per_mol": 0.7}
{"conformer": "3", "shape": "C1-O2-C3-C4 0°; C5-C6-C7-C8 -18°; C6-C7-C10-C11 -67°; C7-C10-C11-F12 -66°", "relative_energy_kj_per_mol": 1.7}
{"conformer": "4", "shape": "C1-O2-C3-C4 -180°; C5-C6-C7-C8 17°; C6-C7-C10-C11 -94°; C7-C10-C11-F12 65°", "relative_energy_kj_per_mol": 5.6}